Conformers, computed (gas phase, atoms numbered as in the SMILES, hydrogens last, ±0.1 kcal/mol)

CNc1nnccc1CN1CCC[C@H](OC[C@H]2CCCCCO2)C1:

| conformer | shape | relative energy (kcal/mol) |
| --- | --- | --- |
| 1 | C1-N2-C3-N4 9°; C7-C8-C9-N10 -132°; C8-C9-N10-C11 -177°; C13-C14-O15-C16 136°; C14-O15-C16-C17 70°; C9 on N10 equatorial; O15 on C14 equatorial; hydrogen bond N2-H···N10 2.05 Å | 0.00 |
| 2 | C1-N2-C3-N4 11°; C7-C8-C9-N10 -132°; C8-C9-N10-C11 -177°; C13-C14-O15-C16 161°; C14-O15-C16-C17 -77°; C9 on N10 equatorial; O15 on C14 equatorial; hydrogen bond N2-H···N10 2.05 Å | 2.59 |
| 3 | C1-N2-C3-N4 -8°; C7-C8-C9-N10 132°; C8-C9-N10-C11 179°; C13-C14-O15-C16 130°; C14-O15-C16-C17 72°; C9 on N10 axial; O15 on C14 equatorial; hydrogen bond N2-H···N10 2.06 Å | 4.54 |
| 4 | C1-N2-C3-N4 -11°; C7-C8-C9-N10 -12°; C8-C9-N10-C11 -77°; C13-C14-O15-C16 80°; C14-O15-C16-C17 179°; C9 on N10 equatorial; O15 on C14 equatorial | 8.36 |
| 5 | C1-N2-C3-N4 11°; C7-C8-C9-N10 -88°; C8-C9-N10-C11 61°; C13-C14-O15-C16 166°; C14-O15-C16-C17 -170°; C9 on N10 equatorial; O15 on C14 equatorial | 8.44 |

CNc1nnccc1CN1CCC[C@H](OC[C@@H]2CCCCCO2)C1:

| conformer | shape | relative energy (kcal/mol) |
| --- | --- | --- |
| 1 | C1-N2-C3-N4 6°; C7-C8-C9-N10 -126°; C8-C9-N10-C11 75°; C13-C14-O15-C16 83°; C14-O15-C16-C17 -169°; C9 on N10 equatorial; O15 on C14 axial; hydrogen bond N2-H···N10 2.11 Å | 0.00 |
| 2 | C1-N2-C3-N4 -9°; C7-C8-C9-N10 131°; C8-C9-N10-C11 173°; C13-C14-O15-C16 65°; C14-O15-C16-C17 -139°; hydrogen bond N2-H···N10 2.11 Å | 5.57 |
| 3 | C1-N2-C3-N4 -11°; C7-C8-C9-N10 -14°; C8-C9-N10-C11 -78°; C13-C14-O15-C16 178°; C14-O15-C16-C17 -60°; C9 on N10 equatorial; O15 on C14 equatorial | 6.33 |
| 4 | C1-N2-C3-N4 -11°; C7-C8-C9-N10 9°; C8-C9-N10-C11 77°; C13-C14-O15-C16 152°; C14-O15-C16-C17 147°; C9 on N10 equatorial; O15 on C14 axial | 7.74 |
| 5 | C1-N2-C3-N4 -9°; C7-C8-C9-N10 129°; C8-C9-N10-C11 -66°; C13-C14-O15-C16 66°; C14-O15-C16-C17 175°; hydrogen bond N2-H···N10 2.08 Å | 8.42 |

CNc1nncnc1C#N:

| conformer | shape | relative energy (kcal/mol) |
| --- | --- | --- |
| 1 | C1-N2-C3-N4 -4° | 0.00 |
| 2 | C1-N2-C3-N4 163° | 3.44 |

CNc1nncnc1NC(=O)OC:

| conformer | shape | relative energy (kcal/mol) |
| --- | --- | --- |
| 1 | C1-N2-C3-N4 7°; N7-C8-N9-C10 -143°; C8-N9-C10-O11 -11°; N9-C10-O12-C13 180°; hydrogen bond N2-H···O11 1.85 Å | 0.00 |
| 2 | C1-N2-C3-N4 -7°; N7-C8-N9-C10 124°; C8-N9-C10-O11 -162°; N9-C10-O12-C13 -179° | 4.26 |
| 3 | C1-N2-C3-N4 7°; N7-C8-N9-C10 -15°; C8-N9-C10-O11 160°; N9-C10-O12-C13 -179° | 5.45 |
| 4 | C1-N2-C3-N4 6°; N7-C8-N9-C10 -17°; C8-N9-C10-O11 -17°; N9-C10-O12-C13 177° | 5.52 |

CNc1nncnc1OC:

| conformer | shape | relative energy (kcal/mol) |
| --- | --- | --- |
| 1 | C1-N2-C3-N4 -8°; N7-C8-O9-C10 0° | 0.00 |
| 2 | C1-N2-C3-N4 -137°; N7-C8-O9-C10 0° | 4.34 |

CNc1nncnc1O[C@H](C(=O)OC)c1ccccc1:

| conformer | shape | relative energy (kcal/mol) |
| --- | --- | --- |
| 1 | C1-N2-C3-N4 11°; N7-C8-O9-C10 -5°; C8-O9-C10-C11 -66°; O9-C10-C11-O12 -23°; C10-C11-O13-C14 177° | 0.00 |
| 2 | C1-N2-C3-N4 7°; N7-C8-O9-C10 -1°; C8-O9-C10-C11 -63°; O9-C10-C11-O12 157°; C10-C11-O13-C14 -179° | 1.00 |
| 3 | C1-N2-C3-N4 9°; N7-C8-O9-C10 5°; C8-O9-C10-C11 -163°; O9-C10-C11-O12 -21°; C10-C11-O13-C14 175° | 1.24 |